**Vibrations of O/N=C\O/N=C/[C@H]1CCCSC1, C7H12N2O2S (computed, gas phase, harmonic)**

Harmonic vibrations (cm^-1): 41, 42, 69, 101, 152, 170, 188, 233, 291, 325, 348, 357, 386, 438, 463, 512, 561, 624, 691, 758, 797, 838, 842, 868, 883, 925, 932, 954, 971, 992, 1046, 1069, 1093, 1109, 1141, 1190, 1213, 1247, 1262, 1294, 1313, 1322, 1329, 1364, 1374, 1388, 1394, 1396, 1468, 1471, 1485, 1498, 1686, 1739, 3014, 3024, 3033, 3037, 3054, 3071, 3084, 3110, 3118, 3120, 3244, 3848
Zero-point energy: 122.1 kcal/mol
Entropy at 298.15 K (vibrations below 60 cm^-1 counted as 60): 465.1 J/(mol K)
Rotational constants (GHz): 2.500, 0.277, 0.258